Enthalpies of isomers (calculated, gas phase, 298.15 K)

**C13H13FO2 (±1.1 kJ/mol)**

| isomer | ΔH relative to the lowest isomer listed (kJ/mol) |
| --- | --- |
| C=C[C@@H](OC/C=C/C=O)c1ccc(F)cc1 | 0.0 |
| C=C[C@@H](OC/C=C\C=O)c1ccc(F)cc1 | 10.9 |

**C12H14BrF2N3 (±1.2 kJ/mol)**

| isomer | ΔH relative to the lowest isomer listed (kJ/mol) |
| --- | --- |
| FC(F)[C@@H]1CCC[C@H](/N=C/c2ccnc(Br)n2)C1 | 0.0 |
| FC(F)[C@@H]1CCC[C@@H](/N=C/c2ccnc(Br)n2)C1 | 2.4 |
| FC(F)[C@@H]1CCC[C@H](/N=C\c2ccnc(Br)n2)C1 | 25.1 |
| FC(F)[C@@H]1CCC[C@@H](/N=C\c2ccnc(Br)n2)C1 | 29.7 |

**C7H14BClO5S (±1 kJ/mol)**

| isomer | ΔH relative to the lowest isomer listed (kJ/mol) |
| --- | --- |
| COCO[C@@H]1CSO[C@H](Cl)C[C@H]1B(O)O | 0.0 |
| COCO[C@@H]1CSO[C@H](Cl)C[C@@H]1B(O)O | 3.4 |
| COCO[C@@H]1CSO[C@@H](Cl)C[C@H]1B(O)O | 6.9 |
| COCO[C@@H]1CSO[C@@H](Cl)C[C@@H]1B(O)O | 8.8 |

**C13H13N5O4S2 (±4 kJ/mol)**

| isomer | ΔH relative to the lowest isomer listed (kJ/mol) |
| --- | --- |
| CCSc1cncc(N(C(=O)Cc2nnns2)C(=O)OCC=O)c1 | 0.0 |
| C#Cc1nc(C(=O)O)sc1[C@@](O)(C(=O)NC(C)(C)C)c1nnns1 | 45.7 |
| COc1noc2c(SC)cc([C@@H](c3nccnn3)S(N)(=O)=O)cc12 | 141.7 |

**C8H12N2 (±1.9 kJ/mol)**

| isomer | ΔH relative to the lowest isomer listed (kJ/mol) |
| --- | --- |
| CC(C)(C)c1ncccn1 | 0.0 |
| NCc1ccccc1CN | 22.4 |
| NCc1ccc(CN)cc1 | 26.8 |
| CN(C)c1ccccc1N | 34.8 |
| CN(C)c1cccc(N)c1 | 38.1 |
| CN(C)c1ccc(N)cc1 | 47.3 |
| C=Cc1cc(C(C)C)[nH]n1 | 86.3 |
| C=Cc1cc(C(C)C)n[nH]1 | 86.5 |
| NCc1ccc(C2CC2)[nH]1 | 110.7 |
| C=Cc1ccc(N(C)C)[nH]1 | 115.6 |
| CCc1cc(C2CC2)n[nH]1 | 124.3 |
| CCc1cc(C2CC2)[nH]n1 | 125.6 |

**C9H15NO3 (±1 kJ/mol)**

| isomer | ΔH relative to the lowest isomer listed (kJ/mol) |
| --- | --- |
| CN(C)[C@@H]1C[C@@H](C(=O)O)CCC1=O | 0.0 |
| CN(C)[C@@H]1C[C@H](C(=O)O)CCC1=O | 6.6 |

**C11H14N6O3 (±4 kJ/mol)**

| isomer | ΔH relative to the lowest isomer listed (kJ/mol) |
| --- | --- |
| CNc1cc(CCO)c(N)cc1OC(=O)c1nn[nH]n1 | 0.0 |
| COc1nnn([C@@H](C(C)=O)[C@@H](C)c2nc[nH]n2)c1C=O | 36.6 |
| C[C@@H](/C=N\O)Oc1cc(OCc2nncn2C)ncn1 | 96.9 |
| CCO[C@@H](CC(=O)c1cn[nH]n1)c1[nH]ncc1/C=N\O | 168.9 |

**C6H7F5OS (±1 kJ/mol)**

| isomer | ΔH relative to the lowest isomer listed (kJ/mol) |
| --- | --- |
| FC(F)[C@@H]1CC[C@H](OC(F)(F)F)S1 | 0.0 |
| FC(F)[C@@H]1CC[C@@H](OC(F)(F)F)S1 | 1.8 |